# Calculated bonds broken and formed (gas phase, 298.15 K, bond dissociation enthalpies in kcal/mol, ±0.6 kcal/mol)

CN(C)c1ccccc1N(C)C + N (ammonia) → CN(C)c1ccccc1N + CNC (dimethylamine); broken C-N in CN(C)c1ccccc1N(C)C 91.1, N-H in N (ammonia) 107.2; formed C-N in CN(C)c1ccccc1N 103.4, N-H in CNC (dimethylamine) 93.8; ΔH 198.3 - 197.2 = 1.1 kcal/mol

COC(=O)c1ccccc1C(=O)OC + O (water) → COC(=O)O + COC(=O)c1ccccc1 (methoxycarbonylbenzene); broken C-C in COC(=O)c1ccccc1C(=O)OC 102.9, O-H in O (water) 118.6; formed C-O in COC(=O)O 111.9, C-H in COC(=O)c1ccccc1 (methoxycarbonylbenzene) 113.7; ΔH 221.5 - 225.6 = -4.1 kcal/mol